## Reaction energies (calculated, gas phase, 298.15 K, ±0.4 to 1 kcal/mol)

reaction: heat of reaction (kcal/mol); Gibbs energy of reaction (kcal/mol)
CC(=O)CC=Cc1cccc([SiH3])c1 + hydrogen chloride, Cl → CC(=O)CC(Cl)Cc1cccc([SiH3])c1: -14.0; -2.7
CC1C=C1 + chlorine, ClCl → CC1(Cl)C=C1 + hydrogen chloride, Cl: -34.9; -34.3
CC(=C[Si](C)(C)C)C1CC1 + hydrogen chloride, Cl → CC(Cl)(C[Si](C)(C)C)C1CC1: -15.0; -3.1
CC(C)(C)c1cc2ccccc2o1 + methane, C → ethane, CC + CC(C)c1cc2ccccc2o1: 5.4; 3.9
NNC1CCNCN1 + chlorine, ClCl → NNC1CC(Cl)NCN1 + hydrogen chloride, Cl: -35.4; -34.9
CC(C)(C)c1cc(-c2ccccc2)ccc1S + chlorine, ClCl → CC(C)(C)c1cc(-c2ccccc2)c(Cl)cc1S + hydrogen chloride, Cl: -27.7; -27.1